**Geometry (computed, gas phase, Å, at the energy minimum)**

49
C18H26FNO2S
H -2.4125 1.9610 -0.9543
H 0.8289 2.7797 -1.0966
H -2.6352 -3.1002 2.1150
F -1.2851 -2.1162 -1.3264
H 2.9338 0.4389 -3.1068
H 1.2463 -1.5403 -3.2674
C 1.6026 -0.6043 4.1063
H -1.8907 -2.8470 3.7030
H 1.1960 0.0149 0.1177
H -0.7312 -2.5875 -3.1680
H -1.0595 -0.0613 -3.8895
C 0.8797 1.3575 2.9484
C 0.7297 -1.2943 -2.3347
H -3.0164 -0.3430 -1.5565
C -0.3944 -0.7202 2.7277
C -0.1805 0.6399 2.4041
H 0.5754 0.8026 -2.7396
C 0.7155 0.6799 -0.6098
C 2.7542 1.7829 -1.3629
H 3.6071 1.7494 -0.6872
C -2.4291 0.2729 -2.2388
C 2.5666 0.4326 -2.0807
S -1.2103 1.4581 1.2392
C 1.7781 0.7437 3.8085
C -1.7341 -2.7696 2.6226
H 1.1464 -1.9582 -1.5723
H -1.1019 -0.3429 -0.1508
C -1.6470 -0.6500 -3.1806
H 0.4220 -2.3657 3.8511
H 2.2980 -1.1042 4.7663
C -0.7270 -1.6929 -2.5446
H 3.0989 -0.3605 -1.5501
C 0.5395 -1.3263 3.5846
C 1.0642 0.1519 -2.0072
H 1.6104 2.3994 0.4168
C -1.6673 1.3098 -1.4131
H -3.1470 0.8111 -2.8609
H -1.0621 1.9529 -2.0540
O -2.5830 1.0920 1.5055
H 2.9439 2.5857 -2.0736
H -2.2331 -0.8527 1.9272
N -1.4444 -1.4213 2.1957
O -0.8638 2.8505 1.2134
C -0.7844 0.6863 -0.3198
H 0.9786 2.4003 2.6831
C 1.4407 2.0311 -0.5908
H -2.3897 -1.1861 -3.7730
H -0.9251 -3.4433 2.3414
H 2.5983 1.3027 4.2329
SMILES: CNc1ccccc1S(=O)(=O)[C@H]1CCC[C@H](F)C[C@@H]2CCC[C@H]21